## Calculated geometry (gas phase, Å, at the energy minimum)

### C=Cc1cc(Cc2ccccc2)n[nH]1, C12H12N2

Rotational constants (GHz): 1.671, 0.330, 0.319

26
C=Cc1cc(Cc2ccccc2)n[nH]1
H 2.0978 0.4686 1.6377
C -0.2626 1.9293 1.0356
H -1.1853 -3.2306 -2.0980
H 2.2075 2.3825 -1.2293
H -1.9218 3.2501 1.3363
N 0.6245 -1.5609 1.5418
C -0.6168 3.9585 -0.2162
H 0.3813 -0.9759 -1.6939
H -0.4622 -3.2679 1.7000
H -2.2698 -5.2023 -1.2052
C -0.3340 -2.4975 -0.2745
H -0.5787 1.2294 1.7988
C 0.3313 -1.3609 -0.6901
C 0.5451 3.7101 -0.9351
N -0.1276 -2.5705 1.0634
C -1.1098 -3.4547 -1.0421
H -1.2064 4.8404 -0.4225
H 2.5783 0.3950 -0.0527
H -1.6646 -4.8172 0.4893
C 1.7176 0.4318 0.6164
H 0.8649 4.3999 -1.7036
C 0.9115 -0.8188 0.4759
C 0.9078 1.6719 0.3191
C -1.0184 3.0635 0.7724
C -1.7115 -4.5453 -0.5567
C 1.3018 2.5717 -0.6668

### NC[C@@H](CBr)B(O)O, C3H9BBrNO2

Rotational constants (GHz): 2.261, 0.658, 0.523

17
NC[C@@H](CBr)B(O)O
C -1.1002 0.5044 -0.2925
H 0.2640 1.4562 1.5393
C 0.0162 -0.5125 -0.0522
H 0.6561 -0.5819 -2.1271
H -0.7374 1.2908 -0.9577
B 1.3059 0.1589 0.6093
O 1.2079 1.2171 1.4461
H -0.3544 -1.2522 0.6700
H -1.9805 0.4784 1.5574
H 1.2069 -1.9497 -1.1484
H 3.2267 0.0987 0.7874
H -2.1336 1.9029 0.8002
C 0.3935 -1.2551 -1.3155
Br -1.0716 -2.3525 -2.0215
O 2.5311 -0.3684 0.3186
N -1.4874 1.1452 0.9759
H -1.9432 0.0198 -0.7892

### O=CCC(=O)/N=C/Cc1ccccc1, C11H11NO2

Rotational constants (GHz): 1.462, 0.357, 0.301

25
O=CCC(=O)/N=C/Cc1ccccc1
O -0.1049 -1.7758 2.1193
H -1.6876 0.7098 -4.5780
C -0.5183 1.0515 -2.8141
H 1.7911 -0.4638 -0.0929
H 0.4110 2.2889 -0.1390
H 1.5481 1.7568 -1.3775
H -2.8960 -1.4350 -1.0745
H 1.0401 0.3241 4.0983
C 0.1763 -1.4020 3.2314
C -1.5565 0.4696 -3.5323
H -1.0609 -0.4036 0.1957
C -2.4194 -0.4248 -2.9084
C -2.2363 -0.7334 -1.5653
O 3.2945 -0.5592 2.1294
C 1.3842 -0.5657 3.5671
C 2.1742 -0.1659 2.3448
H -3.2237 -0.8822 -3.4669
C 1.4150 0.4864 0.2936
N 1.5045 0.7691 1.5315
C 0.7767 1.4169 -0.6817
H 2.0216 -1.1369 4.2431
C -1.2001 -0.1466 -0.8466
H -0.4558 -1.6749 4.0930
C -0.3330 0.7549 -1.4647
H 0.1554 1.7418 -3.3054

### C=C[C@@H](COC)OC(=O)C[C@H]1CO1, C9H14O4

Rotational constants (GHz): 1.086, 0.404, 0.318

27
C=C[C@@H](COC)OC(=O)C[C@H]1CO1
C 1.3371 1.4793 -1.3499
C 0.9095 2.6988 -2.1112
C 0.1771 0.5592 -1.0755
H -0.7430 0.1157 4.3334
H -0.0787 4.6540 -1.8644
H 2.0783 0.9163 -1.9213
H 0.6764 3.9710 -0.3342
H 0.7039 -1.9701 1.8184
C -0.4647 -0.7863 3.7973
H -1.1299 -3.7184 -2.2399
H -1.4981 -0.8495 0.0410
H 1.8098 1.7621 -0.4107
H 0.4399 2.5221 -3.0701
C -1.2693 -2.8510 -1.6113
H -1.0949 -1.6149 4.1350
C -0.3339 -1.6577 1.6454
H 0.5442 -3.0811 -0.5728
H -0.9908 -2.5002 1.8940
O -0.8897 0.6123 -1.6320
H -2.1642 -2.2617 -1.7575
C 0.5989 3.9415 -1.4141
C -0.5241 -1.3112 0.1896
O -0.6513 -0.5332 2.4240
O 0.4977 -0.3402 -0.1308
H 0.5796 -1.0285 4.0153
O 1.8460 3.7763 -2.1006
C -0.3660 -2.5045 -0.6975

### NN/C(=N/c1ccnnc1)[C@@H]1c2nnsc2O[C@@H]2CCNCC[C@@H]12, C14H18N8OS

Rotational constants (GHz): 0.258, 0.188, 0.144

42
NN/C(=N/c1ccnnc1)[C@@H]1c2nnsc2O[C@@H]2CCNCC[C@@H]12
H -3.2758 0.9034 1.6901
H 0.9896 0.1781 2.5916
C -2.9782 1.7129 -0.3038
C 0.6891 0.4538 0.0783
H -4.6509 -0.9703 0.6334
H -1.0170 0.3738 1.3838
H -3.2954 1.4077 -1.3007
H 1.6235 -2.4603 2.9143
H 1.3710 -3.3485 -1.5406
C -3.7335 0.8400 0.6920
O -1.0551 2.7943 0.6023
H 2.9234 -1.5802 2.5371
H 3.6543 0.2529 -1.1212
C -1.4606 1.6690 -0.2377
H -1.6619 -0.7389 -1.3575
H 0.8835 0.3291 -0.9889
N 2.6232 3.3312 1.2021
N 2.9969 -1.6818 -3.8169
H -2.9270 -2.3714 0.0874
H 4.0942 0.0181 -3.5862
C -1.4386 -0.8834 -0.2973
H -0.6918 -1.6786 -0.2370
C 3.2388 -0.5648 -1.6954
C 0.2678 2.8285 0.7774
H -4.7448 1.2333 0.7829
C 1.1494 1.8059 0.5265
S 1.1503 4.1763 1.3204
N 2.2376 -2.6174 -3.2415
C 1.4263 -0.6561 0.8033
C 1.9805 -2.5492 -1.9421
C 3.4807 -0.7002 -3.0597
H -1.0478 1.8756 -1.2309
C -2.6807 -1.3693 0.4377
H -3.2617 2.7584 -0.1793
N -3.8471 -0.5316 0.2070
N 2.0046 -1.5240 2.9687
N 2.4470 2.1320 0.7742
C 2.4399 -1.5257 -1.1011
N 1.2026 -0.7027 2.1537
N 2.1568 -1.5577 0.2617
H -2.4277 -1.4475 1.5068
C -0.8353 0.3853 0.3052